# Reaction enthalpies from bond strengths, computed (gas phase, 298.15 K, bond dissociation enthalpies in kJ/mol, ±2 kJ/mol)

C#Cc1csc(SC)n1 + hydrogen fluoride, F -> fluoroacetylene, C#CF + CSc1nccs1
Broken: C-C in C#Cc1csc(SC)n1 587, F-H in hydrogen fluoride, F 570
Formed: C-F in fluoroacetylene, C#CF 542, C-H in CSc1nccs1 478
ΔH = 1157 - 1020 = 137 kJ/mol